## Conformers, computed (isolated molecules, atoms numbered as in the SMILES, hydrogens last, ±0.004 eV)

### COC(=O)CC(=O)OP(=O)(O)O

conformer: shape, energy above the lowest (eV)
1: C1-O2-C3-O4 0°; O2-C3-C5-C6 -176°; C3-C5-C6-O7 -109°; C5-C6-O8-P9 -146°; C6-O8-P9-O10 180°; hydrogen bond O11-H···O4 1.93 Å; hydrogen bond O12-H···O7 2.09 Å, 0.000
2: C1-O2-C3-O4 -3°; O2-C3-C5-C6 -77°; C3-C5-C6-O7 -5°; C5-C6-O8-P9 173°; C6-O8-P9-O10 167°; hydrogen bond O11-H···O7 1.91 Å, 0.097
3: C1-O2-C3-O4 3°; O2-C3-C5-C6 76°; C3-C5-C6-O7 8°; C5-C6-O8-P9 -167°; C6-O8-P9-O10 78°; hydrogen bond O11-H···O7 2.03 Å, 0.100
4: C1-O2-C3-O4 0°; O2-C3-C5-C6 -174°; C3-C5-C6-O7 -99°; C5-C6-O8-P9 178°; C6-O8-P9-O10 168°; hydrogen bond O11-H···O7 1.93 Å, 0.100
5: C1-O2-C3-O4 1°; O2-C3-C5-C6 -172°; C3-C5-C6-O7 -110°; C5-C6-O8-P9 175°; C6-O8-P9-O10 -83°; hydrogen bond O12-H···O7 2.02 Å, 0.122

### C[S@](=O)CC(=O)OP(=O)(O)O

1: C1-S2-C4-C5 56°; S2-C4-C5-O6 -90°; C4-C5-O7-P8 6°; C5-O7-P8-O9 36°; O7-P8-O10-H17 56°; hydrogen bond O10-H···O3 1.66 Å, 0.000
2: C1-S2-C4-C5 68°; S2-C4-C5-O6 -88°; C4-C5-O7-P8 -144°; C5-O7-P8-O9 -180°; O7-P8-O10-H17 36°; hydrogen bond O10-H···O3 1.76 Å; hydrogen bond O11-H···O6 2.09 Å, 0.004
3: C1-S2-C4-C5 55°; S2-C4-C5-O6 -101°; C4-C5-O7-P8 -135°; C5-O7-P8-O9 -120°; O7-P8-O10-H17 -34°; hydrogen bond O10-H···O3 1.75 Å, 0.082
4: C1-S2-C4-C5 -49°; S2-C4-C5-O6 115°; C4-C5-O7-P8 156°; C5-O7-P8-O9 -71°; O7-P8-O10-H17 110°; hydrogen bond O11-H···O6 2.07 Å, 0.173
5: C1-S2-C4-C5 74°; S2-C4-C5-O6 -77°; C4-C5-O7-P8 176°; C5-O7-P8-O9 169°; O7-P8-O10-H17 -43°; hydrogen bond O10-H···O6 1.93 Å, 0.260

### CSCC(=O)OP(=O)(O)O

1: C1-S2-C3-C4 68°; S2-C3-C4-O5 -94°; C3-C4-O6-P7 -163°; C4-O6-P7-O8 -171°; O6-P7-O9-H16 41°; hydrogen bond O9-H···O5 1.89 Å, 0.000
2: C1-S2-C3-C4 72°; S2-C3-C4-O5 -89°; C3-C4-O6-P7 173°; C4-O6-P7-O8 -81°; O6-P7-O9-H16 -56°; hydrogen bond O9-H···O5 2.01 Å, 0.025
3: C1-S2-C3-C4 -68°; S2-C3-C4-O5 4°; C3-C4-O6-P7 -167°; C4-O6-P7-O8 76°; O6-P7-O9-H16 -115°; hydrogen bond O10-H···O5 2.05 Å, 0.051
4: C1-S2-C3-C4 68°; S2-C3-C4-O5 -2°; C3-C4-O6-P7 -174°; C4-O6-P7-O8 -167°; O6-P7-O9-H16 43°; hydrogen bond O9-H···O5 1.90 Å, 0.064
5: C1-S2-C3-C4 71°; S2-C3-C4-O5 -91°; C3-C4-O6-P7 174°; C4-O6-P7-O8 -78°; O6-P7-O9-H16 -61°; hydrogen bond O9-H···O5 2.06 Å, 0.074